**Computed dissociation curves (gas phase, molecules kept rigid in the shapes that they have in contact, zero with the same shapes far apart, ±0.1 kcal/mol)**

CBN(C)C and bromomethane, CBr, C···Br:

{"distance_angstrom": 3.52, "interaction_energy_kcal_per_mol": -1.7}
{"distance_angstrom": 3.72, "interaction_energy_kcal_per_mol": -3.1}
{"distance_angstrom": 3.92, "interaction_energy_kcal_per_mol": -3.4}
{"distance_angstrom": 4.12, "interaction_energy_kcal_per_mol": -3.2}
{"distance_angstrom": 4.32, "interaction_energy_kcal_per_mol": -2.8}
{"distance_angstrom": 4.62, "interaction_energy_kcal_per_mol": -2.2}
{"distance_angstrom": 4.92, "interaction_energy_kcal_per_mol": -1.7}
{"distance_angstrom": 5.42, "interaction_energy_kcal_per_mol": -1.0}
{"distance_angstrom": 5.92, "interaction_energy_kcal_per_mol": -0.7}
{"distance_angstrom": 6.92, "interaction_energy_kcal_per_mol": -0.3}
{"distance_angstrom": 7.92, "interaction_energy_kcal_per_mol": -0.2}
{"distance_angstrom": 9.92, "interaction_energy_kcal_per_mol": -0.1}

aniline, Nc1ccccc1 and 2-pyridone, O=c1cccc[nH]1, N···H:

{"distance_angstrom": 1.60, "interaction_energy_kcal_per_mol": -6.4}
{"distance_angstrom": 1.80, "interaction_energy_kcal_per_mol": -10.9}
{"distance_angstrom": 2.00, "interaction_energy_kcal_per_mol": -11.9}
{"distance_angstrom": 2.20, "interaction_energy_kcal_per_mol": -11.3}
{"distance_angstrom": 2.40, "interaction_energy_kcal_per_mol": -10.1}
{"distance_angstrom": 2.70, "interaction_energy_kcal_per_mol": -8.0}
{"distance_angstrom": 3.00, "interaction_energy_kcal_per_mol": -6.1}
{"distance_angstrom": 3.50, "interaction_energy_kcal_per_mol": -3.8}
{"distance_angstrom": 4.00, "interaction_energy_kcal_per_mol": -2.4}
{"distance_angstrom": 5.00, "interaction_energy_kcal_per_mol": -1.1}
{"distance_angstrom": 6.00, "interaction_energy_kcal_per_mol": -0.5}
{"distance_angstrom": 8.00, "interaction_energy_kcal_per_mol": -0.2}

tetrahydrofuran, C1CCOC1 and phenol, Oc1ccccc1, O···H:

{"distance_angstrom": 1.41, "interaction_energy_kcal_per_mol": -2.6}
{"distance_angstrom": 1.61, "interaction_energy_kcal_per_mol": -8.5}
{"distance_angstrom": 1.81, "interaction_energy_kcal_per_mol": -9.7}
{"distance_angstrom": 2.01, "interaction_energy_kcal_per_mol": -9.1}
{"distance_angstrom": 2.21, "interaction_energy_kcal_per_mol": -7.8}
{"distance_angstrom": 2.51, "interaction_energy_kcal_per_mol": -5.8}
{"distance_angstrom": 2.81, "interaction_energy_kcal_per_mol": -4.3}
{"distance_angstrom": 3.31, "interaction_energy_kcal_per_mol": -2.5}
{"distance_angstrom": 3.81, "interaction_energy_kcal_per_mol": -1.6}
{"distance_angstrom": 4.81, "interaction_energy_kcal_per_mol": -0.7}
{"distance_angstrom": 5.81, "interaction_energy_kcal_per_mol": -0.3}
{"distance_angstrom": 7.81, "interaction_energy_kcal_per_mol": -0.1}

FC1CCC1 and 2-pyridone, O=c1cccc[nH]1, F···H:

{"distance_angstrom": 1.53, "interaction_energy_kcal_per_mol": -2.4}
{"distance_angstrom": 1.73, "interaction_energy_kcal_per_mol": -6.5}
{"distance_angstrom": 1.93, "interaction_energy_kcal_per_mol": -7.4}
{"distance_angstrom": 2.13, "interaction_energy_kcal_per_mol": -7.0}
{"distance_angstrom": 2.33, "interaction_energy_kcal_per_mol": -6.1}
{"distance_angstrom": 2.63, "interaction_energy_kcal_per_mol": -4.7}
{"distance_angstrom": 2.93, "interaction_energy_kcal_per_mol": -3.5}
{"distance_angstrom": 3.43, "interaction_energy_kcal_per_mol": -2.2}
{"distance_angstrom": 3.93, "interaction_energy_kcal_per_mol": -1.5}
{"distance_angstrom": 4.93, "interaction_energy_kcal_per_mol": -0.7}
{"distance_angstrom": 5.93, "interaction_energy_kcal_per_mol": -0.4}
{"distance_angstrom": 7.93, "interaction_energy_kcal_per_mol": -0.2}